Tautomeric equilibria (calculated, gas phase, 298.15 K, ±0.6 kcal/mol):

tautomer A	tautomer B	ΔH (A to B) (kcal/mol)	ΔG (A to B) (kcal/mol)	B at equilibrium (%)
COC(O)=C1CCCC(C#N)C1	COC(=O)C1CCCC(C#N)C1	-27.5	-26.9	>99
COC(O)=C1CCCC(C(=O)OO)C1	COC(=O)C1CCCC(C(=O)OO)C1	-27.2	-26.3	>99
COC(O)=C1CCCC(=C(O)OO)C1	COC(=O)C1CCCC(C(=O)OO)C1	-53.6	-51.8	>99
COC(=O)C1CCCC(=C(O)OO)C1	COC(=O)C1CCCC(C(=O)OO)C1	-24.5	-24.6	>99
COC(O)=C1CCCC(C(C)(C)C)C1	COC(=O)C1CCCC(C(C)(C)C)C1	-27.9	-27.3	>99
COC(O)=C1CCCC(C)C1	COC(=O)C1CCCC(C)C1	-27.9	-27.4	>99